Calculated conformers (isolated molecules, atoms numbered as in the SMILES, hydrogens last, from a machine-learned potential, ±0.1 kcal/mol)

COC[C@H](C=O)CC(C)(C)C

conformer,shape,ΔE (kcal/mol)
1,C1-O2-C3-C4 176°; O2-C3-C4-C5 -56°; C3-C4-C5-O6 -82°; C3-C4-C7-C8 -157°; C4-C7-C8-C9 68°,0.00
2,C1-O2-C3-C4 -180°; O2-C3-C4-C5 63°; C3-C4-C5-O6 87°; C3-C4-C7-C8 -159°; C4-C7-C8-C9 66°,0.25
3,C1-O2-C3-C4 -178°; O2-C3-C4-C5 -173°; C3-C4-C5-O6 3°; C3-C4-C7-C8 -131°; C4-C7-C8-C9 -178°,0.76
4,C1-O2-C3-C4 70°; O2-C3-C4-C5 178°; C3-C4-C5-O6 91°; C3-C4-C7-C8 -159°; C4-C7-C8-C9 -175°,1.03

COC[C@H](C=O)CO

conformer,shape,ΔE (kcal/mol)
1,C1-O2-C3-C4 -179°; O2-C3-C4-C5 61°; C3-C4-C5-O6 -137°; C3-C4-C7-O8 -171°; C4-C7-O8-H18 -68°; hydrogen bond O8-H···O6 2.17 Å,0.00
2,C1-O2-C3-C4 -178°; O2-C3-C4-C5 -169°; C3-C4-C5-O6 -125°; C3-C4-C7-O8 -176°; C4-C7-O8-H18 -68°; hydrogen bond O8-H···O6 2.19 Å,0.99

COC[C@H](C=O)CSC

conformer,shape,ΔE (kcal/mol)
1,C1-O2-C3-C4 179°; O2-C3-C4-C5 61°; C3-C4-C5-O6 -142°; C3-C4-C7-S8 -68°; C4-C7-S8-C9 -75°,0.00
2,C1-O2-C3-C4 178°; O2-C3-C4-C5 62°; C3-C4-C5-O6 -138°; C3-C4-C7-S8 -65°; C4-C7-S8-C9 180°,0.20
3,C1-O2-C3-C4 -175°; O2-C3-C4-C5 -177°; C3-C4-C5-O6 3°; C3-C4-C7-S8 54°; C4-C7-S8-C9 78°,0.76
4,C1-O2-C3-C4 177°; O2-C3-C4-C5 64°; C3-C4-C5-O6 127°; C3-C4-C7-S8 -61°; C4-C7-S8-C9 -71°,0.94
5,C1-O2-C3-C4 -179°; O2-C3-C4-C5 -60°; C3-C4-C5-O6 -122°; C3-C4-C7-S8 -66°; C4-C7-S8-C9 -177°,1.10

COC[C@H](C=O)P(C)C

conformer,shape,ΔE (kcal/mol)
1,C1-O2-C3-C4 178°; O2-C3-C4-C5 65°; C3-C4-C5-O6 148°; C3-C4-P7-C8 -167°,0.00
2,C1-O2-C3-C4 178°; O2-C3-C4-C5 -59°; C3-C4-C5-O6 147°; C3-C4-P7-C8 -168°,0.77
3,C1-O2-C3-C4 -72°; O2-C3-C4-C5 -52°; C3-C4-C5-O6 149°; C3-C4-P7-C8 85°,0.78
4,C1-O2-C3-C4 -69°; O2-C3-C4-C5 -50°; C3-C4-C5-O6 138°; C3-C4-P7-C8 -67°,1.51
5,C1-O2-C3-C4 179°; O2-C3-C4-C5 -155°; C3-C4-C5-O6 -15°; C3-C4-P7-C8 -45°,1.83

COC[C@H](C=O)SC

conformer,shape,ΔE (kcal/mol)
1,C1-O2-C3-C4 -179°; O2-C3-C4-C5 -176°; C3-C4-C5-O6 -19°; C3-C4-S7-C8 56°,0.00
2,C1-O2-C3-C4 177°; O2-C3-C4-C5 60°; C3-C4-C5-O6 137°; C3-C4-S7-C8 -162°,0.00
3,C1-O2-C3-C4 65°; O2-C3-C4-C5 164°; C3-C4-C5-O6 -21°; C3-C4-S7-C8 50°,0.25
4,C1-O2-C3-C4 77°; O2-C3-C4-C5 -83°; C3-C4-C5-O6 -26°; C3-C4-S7-C8 59°,0.54
5,C1-O2-C3-C4 -171°; O2-C3-C4-C5 71°; C3-C4-C5-O6 7°; C3-C4-S7-C8 74°,0.94

COC[C@H](C=O)c1ccco1

conformer,shape,ΔE (kcal/mol)
1,C1-O2-C3-C4 -179°; O2-C3-C4-C5 -172°; C3-C4-C5-O6 5°; C3-C4-C7-C8 -119°,0.00
2,C1-O2-C3-C4 176°; O2-C3-C4-C5 -59°; C3-C4-C5-O6 134°; C3-C4-C7-C8 -132°,0.39
3,C1-O2-C3-C4 -172°; O2-C3-C4-C5 65°; C3-C4-C5-O6 37°; C3-C4-C7-C8 37°,0.43
4,C1-O2-C3-C4 179°; O2-C3-C4-C5 -59°; C3-C4-C5-O6 -97°; C3-C4-C7-C8 96°,0.94
5,C1-O2-C3-C4 -98°; O2-C3-C4-C5 -173°; C3-C4-C5-O6 5°; C3-C4-C7-C8 -112°,0.98